Geometry, computed (isolated molecules, Å, at the energy minimum):

25
C10H12O3
C -2.2598 0.1620 1.7323
H 3.2935 0.6433 -3.1571
C 2.4153 -0.2592 -0.8583
O 1.4219 -0.1282 -1.5350
H -2.7294 0.1842 2.7174
C -2.5460 1.4711 1.0415
O -0.8763 0.0235 2.0218
H -3.5778 -2.8131 -0.1052
H -3.4181 2.5990 -0.4993
O 3.6525 -0.3603 -1.3758
H -3.6669 0.7661 -0.5931
C 3.6999 -0.3009 -2.8041
H 4.7481 -0.3895 -3.0643
H 1.4357 -0.3013 2.4343
C 2.4484 -0.3295 0.6111
H -0.3580 -0.9073 0.2381
C -0.0552 -0.0632 0.8636
C -2.7863 -1.0031 1.0066
H 3.4157 -0.4588 1.0725
C -3.2068 -1.9635 0.4125
C -3.2475 1.6191 -0.0783
C 1.3425 -0.2400 1.3571
H 3.1256 -1.1166 -3.2357
H -2.1256 2.3313 1.5496
H -0.1452 0.8348 0.2480
SMILES: C#C[C@H](C=C)OC/C=C\C(=O)OC